**Calculated electron affinities of radicals (isolated molecules, 298.15 K, from a machine-learned potential, ±3 kJ/mol)**

| radical | anion | electron affinity (kJ/mol) |
| --- | --- | --- |
| [CH2]C(=O)c1nc(C(=O)OC)cc(N(C)C)n1 | [CH2-]C(=O)c1nc(C(=O)OC)cc(N(C)C)n1 | 191 |
| [CH2]C(=O)Nc1cc(C(=O)OC)nc(N)n1 | [CH2-]C(=O)Nc1cc(C(=O)OC)nc(N)n1 | 229 |
| COC(=O)c1cc(NC(C)=O)nc([NH])n1 | COC(=O)c1cc(NC(C)=O)nc([NH-])n1 | 279 |
| COC(=O)c1cc([N]C(C)=O)nc(N)n1 | COC(=O)c1cc([N-]C(C)=O)nc(N)n1 | 332 |